Calculated electron affinities of radicals (gas phase, 298.15 K, ±2 kJ/mol):

| radical | anion | electron affinity (kJ/mol) |
| --- | --- | --- |
| [S]c1c[nH]c2cc(Cc3ccccc3)ccc12 | [S-]c1c[nH]c2cc(Cc3ccccc3)ccc12 | 190.8 |
| SC1=C[N]c2cc(Cc3ccccc3)ccc21 | Sc1c[n-]c2cc(Cc3ccccc3)ccc12 | 250.2 |
| SC1=C[N]c2cc(Cl)ccc21 | Sc1c[n-]c2cc(Cl)ccc12 | 266.7 |
| [S]c1ccc2c(-c3ccccc3)c[nH]c2c1 | [S-]c1ccc2c(-c3ccccc3)c[nH]c2c1 | 219.3 |
| Sc1ccc2c(c1)[N]C=C2c1ccccc1 | Sc1ccc2c(-c3ccccc3)c[n-]c2c1 | 259.3 |
| [S]c1ccc2c(Br)c[nH]c2c1 | [S-]c1ccc2c(Br)c[nH]c2c1 | 228.9 |
| Sc1ccc2c(c1)[N]C=C2Br | Sc1ccc2c(Br)c[n-]c2c1 | 272.3 |
| [S]c1ccc2c(C3CC3)c[nH]c2c1 | [S-]c1ccc2c(C3CC3)c[nH]c2c1 | 208.4 |
| Sc1ccc2c(c1)[N]C=C2C1CC1 | Sc1ccc2c(C3CC3)c[n-]c2c1 | 236.7 |
| [S]c1ccc2c(Cl)c[nH]c2c1 | [S-]c1ccc2c(Cl)c[nH]c2c1 | 227.8 |
| Sc1ccc2c(c1)[N]C=C2Cl | Sc1ccc2c(Cl)c[n-]c2c1 | 267.4 |
| C1=Cc2ccc(C3CC3)cc2[N]1 | c1cc2ccc(C3CC3)cc2[n-]1 | 228.8 |
| C1=C(c2ccccc2)c2ccc(C3CC3)cc2[N]1 | c1ccc(-c2c[n-]c3cc(C4CC4)ccc23)cc1 | 239.6 |